Electron affinities of radicals, computed (isolated molecules, 298.15 K, ±0.5 kcal/mol):

radical,anion,electron affinity (kcal/mol)
O=C[N]Cc1cnns1,O=C[N-]Cc1cnns1,83.1
O=C[N]Nc1nnc[nH]1,O=C[N-]Nc1nnc[nH]1,62.1
O=CN[N]c1nnc[nH]1,O=CN[N-]c1nnc[nH]1,49.2
O=CNNC1=NN=C[N]1,O=CNNc1nnc[n-]1,71.8